## Geometry, calculated (gas phase, Å, at the energy minimum)

### C1CC[C@]23CSCO[C@H]2COC[C@@H]3C1, C11H18O2S

32
C1CC[C@]23CSCO[C@H]2COC[C@@H]3C1
C 0.091 -1.847 -1.201
H -2.524 -0.373 -1.209
C -1.014 -1.548 -2.225
H 1.050 -1.458 -1.547
H 0.137 0.868 -2.018
H 0.223 -2.924 -1.088
H 0.698 -2.840 1.217
H 1.502 0.365 2.367
H -2.155 0.624 0.939
C 1.245 0.805 0.237
C -0.246 -1.223 0.152
O 1.370 2.224 0.284
S -1.091 2.701 1.263
H -1.274 -1.513 0.403
H 0.207 -1.495 2.255
C 1.962 0.131 1.400
C 0.707 2.842 1.357
C -0.209 0.330 0.053
H -2.167 0.189 -2.821
H 0.942 3.901 1.306
H 1.798 0.524 -0.660
H 2.999 0.457 1.424
H 1.045 2.447 2.317
H -0.868 0.477 2.128
C -1.708 -0.216 -1.919
H -0.583 -1.516 -3.227
H -1.146 1.774 -1.258
C 0.632 -1.755 1.277
H -1.748 -2.355 -2.226
C -1.120 0.895 1.153
O 1.959 -1.268 1.205
C -0.714 0.778 -1.337

Rotational constants (GHz): 0.892, 0.600, 0.444

### C1CC[C@]23CSCO[C@@H]2COC[C@H]3C1, C11H18O2S

32
C1CC[C@]23CSCO[C@@H]2COC[C@H]3C1
H 0.356 -0.736 -2.531
H 1.254 2.363 -1.778
H 0.996 0.320 1.833
S -2.795 -0.845 0.796
C -0.211 -0.157 0.120
C 0.855 0.483 -0.797
C -1.929 -2.440 0.958
H -0.425 -2.062 -0.825
C -1.663 -0.009 -0.361
C 1.228 -0.440 -1.936
C 1.514 -1.986 -0.095
C -0.022 0.515 1.484
H -1.779 -0.428 -1.362
H 1.943 0.036 -2.606
H -0.018 2.508 2.307
H -2.377 -2.936 1.814
H 1.612 2.737 0.559
H 2.138 -1.482 0.648
H -0.700 0.099 2.225
O -0.545 -2.337 1.187
H 1.684 -3.057 -0.018
H -2.104 -3.030 0.054
C 0.566 2.692 0.243
H 1.769 0.521 -0.192
H -1.316 2.209 1.188
O 1.886 -1.607 -1.422
H 0.235 3.723 0.112
C 0.048 -1.671 0.088
H -2.013 1.020 -0.389
C 0.521 1.936 -1.091
C -0.253 2.026 1.357
H -0.456 2.032 -1.569

Rotational constants (GHz): 0.815, 0.648, 0.448

### O/N=C/Cc1noc(C(F)(F)F)n1, C5H4F3N3O2

17
O/N=C/Cc1noc(C(F)(F)F)n1
O 1.995 -1.365 0.034
N -1.816 1.743 1.970
N 1.038 -1.233 1.050
F 3.320 -0.218 -2.200
H -2.267 3.480 2.455
C 2.213 -0.943 -2.337
C 1.405 -0.916 -1.066
H -1.166 -0.629 2.197
O -2.193 3.038 1.607
C 0.004 -0.731 0.436
N 0.192 -0.510 -0.916
F 2.573 -2.191 -2.629
C -1.666 1.012 0.940
H -2.050 -1.067 0.726
C -1.273 -0.418 1.136
F 1.509 -0.458 -3.343
H -1.816 1.406 -0.061

Rotational constants (GHz): 1.780, 0.349, 0.322

### O/N=C\Cc1noc(C(F)(F)F)n1, C5H4F3N3O2

17
O/N=C\Cc1noc(C(F)(F)F)n1
C 2.117 0.033 -0.458
C -1.961 -0.582 0.071
H 1.760 -0.884 -0.907
F -2.539 -2.738 0.724
N -1.160 1.372 -0.429
N 3.375 0.218 -0.542
H 1.305 1.988 -0.171
C 1.168 0.980 0.215
H 1.404 1.016 1.281
C -3.034 -1.632 0.200
O -2.328 0.599 -0.408
O 3.737 1.418 0.084
F -4.020 -1.193 0.977
H 4.686 1.445 -0.054
C -0.248 0.568 0.042
N -0.714 -0.692 0.370
F -3.547 -1.917 -0.995

Rotational constants (GHz): 2.222, 0.331, 0.309

### C#CCC[C@H](CN)C(C)(C)C, C10H19N

30
C#CCC[C@H](CN)C(C)(C)C
H 2.753 0.456 1.385
C 0.760 2.146 0.642
C 2.013 -0.011 0.733
H -2.028 0.239 1.410
C 0.574 -2.170 -1.981
H 1.979 -3.848 -1.387
C -0.111 0.174 -1.478
H -0.591 1.063 2.696
H -1.966 1.429 0.116
C 0.647 0.650 0.937
H -0.147 -0.816 -3.394
H 1.081 2.334 -0.382
C -1.835 0.369 0.343
C -0.320 -1.072 -2.347
C 1.322 -3.060 -1.659
H -0.189 2.659 0.800
C -0.398 -0.040 0.019
H 2.370 0.075 -0.292
H 1.964 -1.074 0.976
H -0.766 0.959 -1.861
H 0.912 0.515 -1.626
H -3.724 -0.028 -0.331
H -2.797 -1.348 -0.200
C 0.278 0.471 2.413
H 0.069 -0.576 2.641
H -1.355 -1.399 -2.264
H -0.310 -1.114 0.230
H 1.495 2.601 1.308
N -2.788 -0.376 -0.486
H 1.110 0.791 3.041

Rotational constants (GHz): 1.232, 0.842, 0.630

### NN[C@H]1C[C@H]2OCC[C@H]2S1, C6H12N2OS

22
NN[C@H]1C[C@H]2OCC[C@H]2S1
C -1.770 0.774 -0.480
H 0.203 -1.606 1.917
H 1.039 -2.375 0.556
H -1.164 1.650 -0.236
C -0.685 -1.266 -0.028
N 1.009 0.784 1.633
H -1.265 -2.185 -0.144
H -0.019 -1.546 -2.094
H -2.147 -0.421 -2.238
O -1.546 -0.249 0.497
N 1.642 2.037 1.428
C 0.510 -1.479 0.880
S 1.367 0.131 -1.073
H 1.779 2.195 0.431
H 2.465 -0.503 0.949
H -2.822 1.050 -0.448
C -0.206 -0.745 -1.383
C 1.422 -0.267 0.741
H -1.036 0.928 -2.532
H 2.553 1.996 1.865
H 0.010 0.920 1.569
C -1.341 0.177 -1.808

Rotational constants (GHz): 1.707, 1.046, 0.994